# Electron affinities of radicals (computed, isolated molecules, 298.15 K, from a machine-learned potential, ±0.02 eV)

radical: anion; electron affinity (eV)
- COC(=O)[CH][SiH2]C(F)(F)F: COC(=O)[CH-][SiH2]C(F)(F)F; 2.811
- COC(=O)[CH][SiH2]c1ccccc1: COC(=O)[CH-][SiH2]c1ccccc1; 2.436
- COC(=O)[CH][SiH2]c1ccco1: COC(=O)[CH-][SiH2]c1ccco1; 2.484
- [CH2]C(=O)NC[SiH2]C(=O)OC: [CH2-]C(=O)NC[SiH2]C(=O)OC; 1.652